Bonds broken and formed, computed (gas phase, 298.15 K, bond dissociation enthalpies in kJ/mol, ±2 kJ/mol):

FC(F)(F)c1nccc(Cl)n1 + hydrogen bromide (Br) -> FC(F)(F)c1nc(Cl)cc(Br)n1 + hydrogen ([H][H])
Broken: C-H in FC(F)(F)c1nccc(Cl)n1 454.6, Br-H in hydrogen bromide (Br) 364.7
Formed: C-Br in FC(F)(F)c1nc(Cl)cc(Br)n1 322.6, H-H in hydrogen ([H][H]) 435.4
ΔH = 819.3 - 758.0 = 61.3 kJ/mol